Conformers (computed, isolated molecules, atoms numbered as in the SMILES, hydrogens last, from a machine-learned potential, ±0.1 kcal/mol):

**CC(=O)O/C=N/OC(=O)Cc1ccccc1**

conformer: shape, energy above the lowest (kcal/mol)
1: C1-C2-O4-C5 -179°; C2-O4-C5-N6 -179°; C5-N6-O7-C8 174°; N6-O7-C8-O9 2°; O7-C8-C10-C11 86°, 0.00
2: C1-C2-O4-C5 180°; C2-O4-C5-N6 -177°; C5-N6-O7-C8 -166°; N6-O7-C8-O9 1°; O7-C8-C10-C11 -83°, 0.03
3: C1-C2-O4-C5 -179°; C2-O4-C5-N6 -178°; C5-N6-O7-C8 171°; N6-O7-C8-O9 178°; O7-C8-C10-C11 -76°, 0.09
4: C1-C2-O4-C5 179°; C2-O4-C5-N6 177°; C5-N6-O7-C8 170°; N6-O7-C8-O9 177°; O7-C8-C10-C11 -75°, 0.09

**CC(=O)O/C=N\OC(=O)Cc1ccccc1**

1: C1-C2-O4-C5 179°; C2-O4-C5-N6 178°; C5-N6-O7-C8 -180°; N6-O7-C8-O9 3°; O7-C8-C10-C11 86°, 0.00
2: C1-C2-O4-C5 -177°; C2-O4-C5-N6 179°; C5-N6-O7-C8 -162°; N6-O7-C8-O9 4°; O7-C8-C10-C11 -72°, 0.06
3: C1-C2-O4-C5 -180°; C2-O4-C5-N6 -178°; C5-N6-O7-C8 173°; N6-O7-C8-O9 177°; O7-C8-C10-C11 -76°, 0.10
4: C1-C2-O4-C5 179°; C2-O4-C5-N6 -174°; C5-N6-O7-C8 157°; N6-O7-C8-O9 -3°; O7-C8-C10-C11 66°, 0.12
5: C1-C2-O4-C5 -179°; C2-O4-C5-N6 173°; C5-N6-O7-C8 -144°; N6-O7-C8-O9 2°; O7-C8-C10-C11 -60°, 0.26

**CC(=O)O/C=N/OC(C)=O**

1: C1-C2-O4-C5 180°; C2-O4-C5-N6 179°; C5-N6-O7-C8 -180°; N6-O7-C8-C9 0°, 0.00
2: C1-C2-O4-C5 -180°; C2-O4-C5-N6 -179°; C5-N6-O7-C8 -179°; N6-O7-C8-C9 180°, 0.00
3: C1-C2-O4-C5 -180°; C2-O4-C5-N6 178°; C5-N6-O7-C8 173°; N6-O7-C8-C9 175°, 0.04
4: C1-C2-O4-C5 -180°; C2-O4-C5-N6 1°; C5-N6-O7-C8 -180°; N6-O7-C8-C9 0°, 4.37

17
CC(=O)O/C=N/OC(C)=O conformer 1, 0.00 kcal/mol
C -1.6862 0.3879 3.3061
C -0.5722 -0.2868 2.5768
O 0.2259 -1.0547 3.0251
O -0.5794 0.1057 1.2540
C 0.3849 -0.4282 0.4610
N 0.3623 -0.0719 -0.7563
O 1.4289 -0.7183 -1.4126
C 1.5190 -0.4091 -2.7502
C 0.5072 0.5381 -3.3174
O 2.4077 -0.9267 -3.3587
H -2.6347 0.1203 2.8453
H -1.6711 0.0824 4.3453
H -1.5725 1.4666 3.2246
H 1.0958 -1.1071 0.9116
H -0.4975 0.1445 -3.1873
H 0.7356 0.6654 -4.3693
H 0.5463 1.4919 -2.7979

17
CC(=O)O/C=N/OC(C)=O conformer 2, 0.00 kcal/mol
C 2.2924 2.5955 -2.0834
C 2.0249 1.2793 -1.4318
O 2.7573 0.3349 -1.3850
O 0.7704 1.2891 -0.8642
C 0.3886 0.1528 -0.2247
N -0.7725 0.1665 0.2858
O -0.9695 -1.0895 0.8995
C -2.2138 -1.2019 1.4722
C -2.3247 -2.5665 2.0858
O -3.0454 -0.3488 1.4645
H 1.5268 2.7928 -2.8304
H 3.2740 2.5757 -2.5417
H 2.2366 3.3861 -1.3382
H 1.0924 -0.6680 -0.1971
H -3.2867 -2.6539 2.5768
H -2.2308 -3.3243 1.3108
H -1.5201 -2.7198 2.8012

17
CC(=O)O/C=N/OC(C)=O conformer 3, 0.04 kcal/mol
C -0.0357 0.7074 -3.9793
C 0.6264 0.6618 -2.6422
O 1.7510 0.9750 -2.3821
O -0.2624 0.1931 -1.7009
C 0.1985 0.1032 -0.4259
N -0.6401 -0.2935 0.4388
O 0.0337 -0.3463 1.6787
C -0.8211 -0.6102 2.7217
C -0.0112 -0.7582 3.9757
O -2.0038 -0.7153 2.6203
H -0.3792 -0.2891 -4.2482
H -0.9090 1.3539 -3.9280
H 0.6676 1.0773 -4.7156
H 1.2304 0.3717 -0.2453
H 0.8155 -0.0539 3.9927
H -0.6604 -0.6111 4.8314
H 0.3997 -1.7659 4.0081

17
CC(=O)O/C=N/OC(C)=O conformer 4, 4.37 kcal/mol
C -0.7287 -3.3599 0.9144
C -0.4197 -1.9913 0.3941
O -0.3299 -1.6564 -0.7441
O -0.2463 -1.1409 1.4764
C 0.0415 0.1774 1.3453
N 0.1749 0.7810 0.2360
O 0.4639 2.1330 0.5388
C 0.6256 2.9106 -0.5851
C 0.4798 2.2443 -1.9178
O 0.8725 4.0660 -0.4028
H -1.6182 -3.3201 1.5392
H -0.8846 -4.0311 0.0783
H 0.0957 -3.7094 1.5319
H 0.1426 0.6630 2.3073
H 0.6373 2.9999 -2.6790
H 1.2000 1.4366 -2.0190
H -0.5064 1.7974 -2.0138